## Isomers (calculated, gas phase, 298.15 K, from a machine-learned potential, ±0.3 kcal/mol)

### C4H7F3OSi

isomer,relative enthalpy (kcal/mol)
FC(F)(F)O/C=C\C[SiH3],0.0
FC(F)(F)O/C=C/C[SiH3],1.3

### C18H17N3O3

isomer,relative enthalpy (kcal/mol)
CC(=O)c1ccccc1C(=O)Oc1nnc2c(n1)C[C@@H]1CC[C@@H]1C2,0.0
CC(=O)c1ccccc1C(=O)Oc1nnc2c(n1)C[C@@H]1CC[C@H]1C2,6.0